# Computed enthalpies of isomers (gas phase, 298.15 K, machine-learned potential, ±0.011 eV)

## C8H17BN2O3

isomer: ΔH relative to the lowest isomer listed (eV)
CN[C@@H]1CCCN(C(C)=O)[C@H]1B(O)O: 0.136
CN[C@@H]1CCCN(C(C)=O)[C@@H]1B(O)O: 0.000

## C13H21N3S

C[C@@H]1Cc2cc(N[C@@H](C)S)ccc2C[C@H]1NN: 0.014
C[C@@H](S)Nc1ccc2c(c1)C[C@H](C)[C@H](NN)C2: 0.041
C[C@@H]1Cc2cc(N[C@@H](C)S)ccc2C[C@@H]1NN: 0.000
C[C@@H](S)Nc1ccc2c(c1)C[C@H](C)[C@@H](NN)C2: 0.037